## Electron affinities of radicals, computed (gas phase, 298.15 K, ±0.5 kcal/mol)

| radical | anion | electron affinity (kcal/mol) |
| --- | --- | --- |
| CN(C)c1cc([O])no1 | CN(C)c1cc([O-])no1 | 56.4 |